Distorted molecules, computed positions (Å) and forces (eV/Å, ±0.009). Atoms in the order of the SMILES, hydrogens last

COC(=O)CC(=O)C[C@@H]1CO1

Energy above the relaxed shape: 5.080 eV

atom x y z Fx Fy Fz
C1 0.043 -0.705 -3.210 0.613 3.178 -2.480
O2 0.758 -0.074 -2.059 0.620 2.330 -6.120
C3 0.661 -0.627 -0.970 -3.379 -9.190 0.760
O4 -0.145 -1.716 -0.974 3.407 4.538 1.894
C5 1.660 -0.211 0.043 0.966 -2.300 0.229
C6 1.070 -0.638 1.351 11.921 -0.077 3.364
O7 1.990 -0.935 2.294 -4.041 0.453 -4.042
C8 -0.152 -0.260 1.708 -7.735 0.113 7.551
C9 -0.737 1.141 1.660 3.787 -3.138 -2.415
C10 -1.996 1.380 1.180 -2.785 0.232 -1.895
O11 -0.811 1.553 0.257 -1.865 -0.193 0.789
H12 -0.994 -0.611 -3.053 -1.192 0.577 0.438
H13 0.309 0.017 -4.208 -0.395 -2.166 3.038
H14 0.116 -1.763 -3.424 1.322 -0.093 0.547
H15 1.579 0.821 -0.074 0.315 2.125 0.505
H16 2.832 -0.515 -0.059 -3.218 0.316 -0.120
H17 -0.263 -0.562 2.971 0.509 0.789 -3.318
H18 -0.869 -0.938 1.340 -1.058 -0.766 -1.041
H19 -0.153 1.787 2.133 1.804 2.914 2.576
H20 -2.570 0.414 1.026 0.206 1.723 -0.211
H21 -2.487 2.370 1.352 0.199 -1.368 -0.050

C#CC[C@@H](CN)Cc1cccs1

Energy above the relaxed shape: 0.405 eV

atom x y z Fx Fy Fz
C1 1.764 3.060 1.098 -0.012 -0.030 0.009
C2 1.193 2.024 1.335 0.005 0.013 0.008
C3 0.513 0.758 1.599 0.009 0.003 -0.024
C4 1.053 -0.404 0.758 -0.009 -0.004 -0.020
C5 0.337 -1.684 1.170 -0.012 -0.010 -0.008
N6 0.834 -2.828 0.411 -0.049 -0.008 0.005
C7 0.950 -0.131 -0.751 -0.037 0.197 0.045
C8 -0.448 0.089 -1.243 0.771 -2.604 -0.114
C9 -1.182 1.176 -1.344 2.586 6.519 1.916
C10 -2.461 1.119 -1.817 -1.848 -0.972 -0.811
C11 -2.753 -0.179 -2.124 -0.369 -0.389 -0.209
S12 -1.427 -1.214 -1.805 -0.210 -0.553 -0.152
H13 2.263 3.975 0.902 0.010 0.017 -0.008
H14 -0.554 0.881 1.397 -0.003 0.003 0.002
H15 0.614 0.516 2.658 -0.007 0.001 0.001
H16 2.118 -0.518 0.984 -0.004 0.004 -0.005
H17 -0.728 -1.580 0.957 0.007 0.000 0.004
H18 0.437 -1.804 2.256 0.000 -0.003 0.002
H19 0.258 -3.642 0.578 0.017 0.027 -0.008
H20 1.771 -3.067 0.708 0.030 -0.011 0.010
H21 1.534 0.762 -0.979 -0.002 0.007 -0.002
H22 1.400 -0.968 -1.280 -0.030 -0.006 -0.023
H23 -0.703 2.213 -1.020 -1.020 -2.201 -0.683
H24 -3.156 1.933 -1.950 0.160 0.060 0.068
H25 -3.670 -0.578 -2.527 0.014 -0.057 -0.004